# Calculated conformers (gas phase, atoms numbered as in the SMILES, hydrogens last, ±0.1 kcal/mol)

## N#C[C@](O)(CC(=O)O)CC(F)(F)F

| conformer | shape | ΔE (kcal/mol) |
| --- | --- | --- |
| 1 | C2-C3-O4-H14 -65°; C2-C3-C5-C6 65°; C3-C5-C6-O7 17°; C5-C6-O8-H17 -178°; C2-C3-C9-C10 72°; hydrogen bond O4-H···O7 1.94 Å | 0.00 |
| 2 | C2-C3-O4-H14 -172°; C2-C3-C5-C6 177°; C3-C5-C6-O7 -18°; C5-C6-O8-H17 178°; C2-C3-C9-C10 74°; hydrogen bond O4-H···O7 2.01 Å | 0.77 |
| 3 | C2-C3-O4-H14 -65°; C2-C3-C5-C6 63°; C3-C5-C6-O7 24°; C5-C6-O8-H17 -178°; C2-C3-C9-C10 -70°; hydrogen bond O4-H···O7 1.97 Å | 1.41 |
| 4 | C2-C3-O4-H14 -158°; C2-C3-C5-C6 163°; C3-C5-C6-O7 -26°; C5-C6-O8-H17 177°; C2-C3-C9-C10 175°; hydrogen bond O4-H···O7 1.87 Å | 2.49 |
| 5 | C2-C3-O4-H14 -69°; C2-C3-C5-C6 50°; C3-C5-C6-O7 -138°; C5-C6-O8-H17 -178°; C2-C3-C9-C10 169° | 3.17 |

## N#C[C@](O)(CC(=O)O)Cc1ccc([N+](=O)[O-])cc1

| conformer | shape | ΔE (kcal/mol) |
| --- | --- | --- |
| 1 | C2-C3-O4-H19 -69°; C2-C3-C5-C6 64°; C3-C5-C6-O7 24°; C5-C6-O8-H22 -178°; C2-C3-C9-C10 174°; hydrogen bond O4-H···O7 1.95 Å | 0.00 |
| 2 | C2-C3-O4-H19 -66°; C2-C3-C5-C6 64°; C3-C5-C6-O7 19°; C5-C6-O8-H22 -178°; C2-C3-C9-C10 64°; hydrogen bond O4-H···O7 1.96 Å | 0.02 |
| 3 | C2-C3-O4-H19 -66°; C2-C3-C5-C6 65°; C3-C5-C6-O7 21°; C5-C6-O8-H22 -178°; C2-C3-C9-C10 -58°; hydrogen bond O4-H···O7 1.97 Å | 0.17 |
| 4 | C2-C3-O4-H19 -169°; C2-C3-C5-C6 175°; C3-C5-C6-O7 -21°; C5-C6-O8-H22 177°; C2-C3-C9-C10 -60°; hydrogen bond O4-H···O7 1.98 Å | 1.99 |

## N#C[C@](O)(CC(=O)O)Cc1ccco1

| conformer | shape | ΔE (kcal/mol) |
| --- | --- | --- |
| 1 | C2-C3-O4-H15 -67°; C2-C3-C5-C6 65°; C3-C5-C6-O7 19°; C5-C6-O8-H18 -178°; C2-C3-C9-C10 63°; hydrogen bond O4-H···O7 1.97 Å | 0.00 |
| 2 | C2-C3-O4-H15 -173°; C2-C3-C5-C6 178°; C3-C5-C6-O7 -20°; C5-C6-O8-H18 178°; C2-C3-C9-C10 69°; hydrogen bond O4-H···O7 2.02 Å | 0.90 |
| 3 | C2-C3-O4-H15 -67°; C2-C3-C5-C6 55°; C3-C5-C6-O7 -146°; C5-C6-O8-H18 -179°; C2-C3-C9-C10 62° | 2.73 |
| 4 | C2-C3-O4-H15 79°; C2-C3-C5-C6 174°; C3-C5-C6-O7 61°; C5-C6-O8-H18 -180°; C2-C3-C9-C10 -58° | 3.00 |
| 5 | C2-C3-O4-H15 160°; C2-C3-C5-C6 -61°; C3-C5-C6-O7 -19°; C5-C6-O8-H18 179°; C2-C3-C9-C10 174° | 3.04 |

## N#C[C@](O)(CC(=O)O)c1cccs1

| conformer | shape | ΔE (kcal/mol) |
| --- | --- | --- |
| 1 | C2-C3-O4-H14 -68°; C2-C3-C5-C6 65°; C3-C5-C6-O7 22°; C5-C6-O8-H17 -178°; C2-C3-C9-C10 24°; hydrogen bond O4-H···O7 1.95 Å | 0.00 |
| 2 | C2-C3-O4-H14 -67°; C2-C3-C5-C6 64°; C3-C5-C6-O7 23°; C5-C6-O8-H17 -178°; C2-C3-C9-C10 -124°; hydrogen bond O4-H···O7 1.94 Å | 0.95 |
| 3 | C2-C3-O4-H14 -169°; C2-C3-C5-C6 179°; C3-C5-C6-O7 -35°; C5-C6-O8-H17 178°; C2-C3-C9-C10 84°; hydrogen bond O4-H···O7 1.96 Å | 1.35 |
| 4 | C2-C3-O4-H14 -69°; C2-C3-C5-C6 54°; C3-C5-C6-O7 -144°; C5-C6-O8-H17 -178°; C2-C3-C9-C10 24° | 2.70 |
| 5 | C2-C3-O4-H14 67°; C2-C3-C5-C6 -60°; C3-C5-C6-O7 8°; C5-C6-O8-H17 -179°; C2-C3-C9-C10 19° | 2.82 |

## N#C[C@](O)(CC(=O)O)c1ccncc1

| conformer | shape | ΔE (kcal/mol) |
| --- | --- | --- |
| 1 | C2-C3-O4-H15 -68°; C2-C3-C5-C6 64°; C3-C5-C6-O7 25°; C5-C6-O8-H18 -178°; C2-C3-C9-C10 40°; hydrogen bond O4-H···O7 1.94 Å | 0.00 |
| 2 | C2-C3-O4-H15 -165°; C2-C3-C5-C6 177°; C3-C5-C6-O7 -29°; C5-C6-O8-H18 178°; C2-C3-C9-C10 -128°; hydrogen bond O4-H···O7 1.93 Å | 1.68 |
| 3 | C2-C3-O4-H15 -67°; C2-C3-C5-C6 53°; C3-C5-C6-O7 -140°; C5-C6-O8-H18 -178°; C2-C3-C9-C10 -141° | 2.72 |
| 4 | C2-C3-O4-H15 63°; C2-C3-C5-C6 -61°; C3-C5-C6-O7 10°; C5-C6-O8-H18 -178°; C2-C3-C9-C10 20° | 3.24 |

## N#C[C@](O)(CC(F)(F)F)[C@@H]1CO1

| conformer | shape | ΔE (kcal/mol) |
| --- | --- | --- |
| 1 | C2-C3-O4-H13 65°; C2-C3-C5-C6 -69°; C3-C5-C6-F7 -66°; C2-C3-C10-C11 13° | 0.00 |
| 2 | C2-C3-O4-H13 159°; C2-C3-C5-C6 -172°; C3-C5-C6-F7 69°; C2-C3-C10-C11 -81°; hydrogen bond O4-H···O12 2.14 Å | 0.32 |
| 3 | C2-C3-O4-H13 156°; C2-C3-C5-C6 -62°; C3-C5-C6-F7 -67°; C2-C3-C10-C11 -84°; hydrogen bond O4-H···O12 2.09 Å | 1.10 |
| 4 | C2-C3-O4-H13 -77°; C2-C3-C5-C6 58°; C3-C5-C6-F7 170°; C2-C3-C10-C11 -109° | 1.32 |
| 5 | C2-C3-O4-H13 69°; C2-C3-C5-C6 -167°; C3-C5-C6-F7 72°; C2-C3-C10-C11 17° | 1.33 |